## Computed reaction enthalpies from bond strengths (gas phase, 298.15 K, bond dissociation enthalpies in kcal/mol, machine-learned potential, ±0.5 kcal/mol)

CSCPC(C)=O + hydrogen sulfide, S -> CC(=O)PCS + methanethiol, CS: ΔH 2.9 kcal/mol
  broken: C-S in CSCPC(C)=O 68.9, S-H in hydrogen sulfide, S 90.9
  formed: C-S in CC(=O)PCS 70.8, S-H in methanethiol, CS 86.1